**Conformers, calculated (isolated molecules, atoms numbered as in the SMILES, hydrogens last, ±0.1 kcal/mol)**

c1cc(N[C@]23CCNCC[C@H]2CSCC3)nnn1:

conformer	shape	relative energy (kcal/mol)
1	C2-C3-N4-C5 -167°; C3-N4-C5-C6 -70°	0.00
2	C2-C3-N4-C5 -170°; C3-N4-C5-C6 -65°	0.09
3	C2-C3-N4-C5 -166°; C3-N4-C5-C6 180°; hydrogen bond N4-H···N8 2.01 Å	1.72
4	C2-C3-N4-C5 176°; C3-N4-C5-C6 -63°	1.76
5	C2-C3-N4-C5 174°; C3-N4-C5-C6 -175°	2.89

c1cc(N[C@]23CCNCC[C@@H]2CSCC3)nnn1:

conformer	shape	relative energy (kcal/mol)
1	C2-C3-N4-C5 -166°; C3-N4-C5-C6 -65°	0.00
2	C2-C3-N4-C5 -17°; C3-N4-C5-C6 -52°	3.23
3	C2-C3-N4-C5 175°; C3-N4-C5-C6 -177°	3.42
4	C2-C3-N4-C5 18°; C3-N4-C5-C6 179°	5.09
5	C2-C3-N4-C5 -165°; C3-N4-C5-C6 -61°	5.48

CS[C@]1(C(C)(C)C)NCS[C@@H]2NCC[C@H]21:

conformer	shape	relative energy (kcal/mol)
1	C1-S2-C3-C4 -92°; S2-C3-C4-C5 178°	0.00
2	C1-S2-C3-C4 161°; S2-C3-C4-C5 45°	0.64
3	C1-S2-C3-C4 65°; S2-C3-C4-C5 -87°; S2 on C3 equatorial; C4 on C3 axial; N12 on C11 equatorial; C14 on C15 equatorial	0.98
4	C1-S2-C3-C4 68°; S2-C3-C4-C5 -80°	1.73
5	C1-S2-C3-C4 -92°; S2-C3-C4-C5 53°	1.96